# Computed tautomers (isolated molecules, 298.15 K, from a machine-learned potential, ±0.02 eV)

{"tautomer_a": "C#CCC(=O)CO[N+](=O)[O-]", "tautomer_b": "C#CC=C(O)CO[N+](=O)[O-]", "delta_h_a_to_b_ev": 0.171, "delta_g_a_to_b_ev": 0.167}
{"tautomer_a": "C#CCC(=O)CO[N+](=O)[O-]", "tautomer_b": "C#CCC(O)=CO[N+](=O)[O-]", "delta_h_a_to_b_ev": 0.352, "delta_g_a_to_b_ev": 0.342}